Heats of reaction, calculated (isolated molecules, 298.15 K, machine-learned potential, ±0.6 kcal/mol):

reaction	type	heat of reaction (kcal/mol)	ΔG (kcal/mol)
CCc1cc(C=O)[nH]n1 + C#N (hydrogen cyanide) ⇌ CCc1cc(C(O)C#N)[nH]n1	addition of hydrogen cyanide to the carbonyl group	-7.6	3.1
CCc1cc(C=O)[nH]n1 + NO (hydroxylamine) ⇌ CCc1cc(C=NO)[nH]n1 + O (water)	oxime formation	-13.9	-12.2